Tautomeric equilibria, computed (isolated molecules, 298.15 K, ±1.5 kJ/mol)

tautomer A: tautomer B | ΔH (A to B) (kJ/mol) | ΔG (A to B) (kJ/mol)
CN(C)CNCC(=O)O: CN(C)CNC=C(O)O | 83.7 | 83.4
CN(C)CNCC=O: CN(C)CNC=CO | 27.0 | 24.2
CNCC(=O)OC: CNC=C(O)OC | 101.0 | 100.9